# Molecules in contact (calculated, isolated molecules, best geometry found, against the relaxed molecules far apart, from a machine-learned potential, ±0.004 eV)

pair,interaction energy (eV),closest contact
SC1=C[C@@H](Cl)C1 with chloroform (ClC(Cl)Cl),-0.216,S···H 2.68 Å
CC(C)CBr with uracil (O=c1cc[nH]c(=O)[nH]1),-0.350,H···O 2.46 Å
O=C(O)CC[SiH3] with acetic acid (CC(=O)O),-0.376,H···O 1.78 Å